Reaction enthalpies from bond strengths (computed, gas phase, 298.15 K, bond dissociation enthalpies in kcal/mol, machine-learned potential, ±0.5 kcal/mol):

CC(CO)CCS + C -> CCS + CC(C)CO: ΔH 2.3 kcal/mol
  broken: C-C in CC(CO)CCS 82.8, C-H in C 104.7
  formed: C-C in CCS 83.7, C-H in CC(C)CO 101.5

CC(C)(N)CC1CC1 + Cl -> CC(C)(N)Cl + CC1CC1: ΔH 0.0 kcal/mol
  broken: C-C in CC(C)(N)CC1CC1 78.9, Cl-H in Cl 103.0
  formed: C-Cl in CC(C)(N)Cl 83.4, C-H in CC1CC1 98.5